## Enthalpies of isomers of C4H3F2NO2 (calculated, gas phase, 298.15 K, ±0.4 kcal/mol)

| isomer | relative enthalpy (kcal/mol) |
| --- | --- |
| C#CN(C(=O)O)C(F)F | 36.7 |
| O=C1NC(=O)[C@@H](F)[C@@H]1F | 0.0 |